Geometry of CO[C@](O)(Cc1ccc([N+](=O)[O-])cc1)[S@](C)=O, C10H13NO5S, calculated (isolated molecules, Å, at the energy minimum)

Rotational constants (GHz): 0.944, 0.222, 0.213

30
CO[C@](O)(Cc1ccc([N+](=O)[O-])cc1)[S@](C)=O C10H13NO5S
H -2.0596 -2.4998 2.0397
H 1.1679 -0.1335 1.1144
N 3.6940 -0.6195 -2.5116
C -1.5536 0.8448 -0.7136
H -2.3396 0.3420 -1.2782
H 1.6330 -2.2566 -2.1775
H 0.1933 -0.8319 2.4403
C 1.3807 -1.2341 -1.9454
H -2.8371 1.2659 2.1200
O 3.9061 -1.8010 -2.7404
O 4.5216 0.2726 -2.6227
C 2.0780 1.0863 -1.7944
C 0.6856 0.0614 2.0706
C -2.3438 -1.4523 2.0243
S -0.5027 1.3808 1.8472
H -0.6529 -1.6288 -1.4083
C 0.1097 -0.8728 -1.5238
H 0.5717 2.4623 -1.1510
C -1.7816 0.4829 0.7459
O -1.2731 1.5243 3.1278
O -1.7101 -0.9003 0.8676
H -1.7016 1.9188 -0.8088
C 0.7990 1.4283 -1.3724
H 2.8549 1.8248 -1.9127
H 1.4109 0.4319 2.7909
H -2.0085 -0.9645 2.9387
C 2.3452 -0.2444 -2.0682
O -2.9695 1.0171 1.1819
H -3.4245 -1.3630 1.9447
C -0.1933 0.4583 -1.2250